# Computed hydrolysis of the C(=O)-N bond with O by substituent (gas phase, 298.15 K, from a machine-learned potential, ±3 kJ/mol)

substituent	molecule	product	reaction enthalpy (kJ/mol)
cyclopropyl	CN(C)CNC(=O)CC1CC1	CN(C)CN + O=C(O)CC1CC1	27.7
H	CC(=O)NCN(C)C	CC(=O)O + CN(C)CN	22.3
bromo	CN(C)CNC(=O)CBr	CN(C)CN + O=C(O)CBr	42.8
chloro	CN(C)CNC(=O)CCl	CN(C)CN + O=C(O)CCl	42.8
formyl	CN(C)CNC(=O)CC=O	CN(C)CN + O=CCC(=O)O	35.9
methylthio	CSCC(=O)NCN(C)C	CN(C)CN + CSCC(=O)O	36.6
acetoxy	CC(=O)OCC(=O)NCN(C)C	CC(=O)OCC(=O)O + CN(C)CN	31.9
methoxycarbonyl	COC(=O)CC(=O)NCN(C)C	CN(C)CN + COC(=O)CC(=O)O	37.8
fluoro	CN(C)CNC(=O)CF	CN(C)CN + O=C(O)CF	43.4
ethynyl	C#CCC(=O)NCN(C)C	C#CCC(=O)O + CN(C)CN	39.9
cyano	CN(C)CNC(=O)CC#N	CN(C)CN + N#CCC(=O)O	42.4
carboxy	CN(C)CNC(=O)CC(=O)O	CN(C)CN + O=C(O)CC(=O)O	38.4
dimethylphosphoryl	CN(C)CNC(=O)CP(C)(C)=O	CN(C)CN + CP(C)(=O)CC(=O)O	40.1
mercapto	CN(C)CNC(=O)CS	CN(C)CN + O=C(O)CS	36.7
amino	CN(C)CNC(=O)CN	CN(C)CN + NCC(=O)O	31.2
ethyl	CCCC(=O)NCN(C)C	CCCC(=O)O + CN(C)CN	23.7
methylsulfonyl	CN(C)CNC(=O)CS(C)(=O)=O	CN(C)CN + CS(=O)(=O)CC(=O)O	43.2
trifluoromethyl	CN(C)CNC(=O)CC(F)(F)F	CN(C)CN + O=C(O)CC(F)(F)F	34.2
methyl	CCC(=O)NCN(C)C	CCC(=O)O + CN(C)CN	21.4
nitro	CN(C)CNC(=O)C[N+](=O)[O-]	CN(C)CN + O=C(O)C[N+](=O)[O-]	42.8
methoxy	COCC(=O)NCN(C)C	CN(C)CN + COCC(=O)O	40.3
peroxycarboxy	CN(C)CNC(=O)CC(=O)OO	CN(C)CN + O=C(O)CC(=O)OO	36.5
aminomethyl	CN(C)CNC(=O)CCN	CN(C)CN + NCCC(=O)O	28.8
hydroxy	CN(C)CNC(=O)CO	CN(C)CN + O=C(O)CO	29.7
tert-butyl	CN(C)CNC(=O)CC(C)(C)C	CC(C)(C)CC(=O)O + CN(C)CN	25.7
hydroperoxy	CN(C)CNC(=O)COO	CN(C)CN + O=C(O)COO	30.1
phenyl	CN(C)CNC(=O)Cc1ccccc1	CN(C)CN + O=C(O)Cc1ccccc1	34.2
diazomethyl	CN(C)CNC(=O)CC=[N+]=[N-]	CN(C)CN + [N-]=[N+]=CCC(=O)O	31.8
4-aminophenyl	CN(C)CNC(=O)Cc1ccc(N)cc1	CN(C)CN + Nc1ccc(CC(=O)O)cc1	35.5
benzyl	CN(C)CNC(=O)CCc1ccccc1	CN(C)CN + O=C(O)CCc1ccccc1	30.2
hydroxymethyl	CN(C)CNC(=O)CCO	CN(C)CN + O=C(O)CCO	25.8
acetyl	CC(=O)CC(=O)NCN(C)C	CC(=O)CC(=O)O + CN(C)CN	36.1
dimethylamino	CN(C)CNC(=O)CN(C)C	CN(C)CC(=O)O + CN(C)CN	36.5
phosphono	CN(C)CNC(=O)CP(=O)(O)O	CN(C)CN + O=C(O)CP(=O)(O)O	40.9
chloromethyl	CN(C)CNC(=O)CCCl	CN(C)CN + O=C(O)CCCl	29.5
isopropyl	CC(C)CC(=O)NCN(C)C	CC(C)CC(=O)O + CN(C)CN	25.3
vinyl	C=CCC(=O)NCN(C)C	C=CCC(=O)O + CN(C)CN	26.0